## Conformers, calculated (isolated molecules, atoms numbered as in the SMILES, hydrogens last, from a machine-learned potential, ±0.1 kcal/mol)

### O=C(O)CC(=O)[C@@H](O)CC(=O)O

{"conformer": "1", "shape": "O1-C2-O3-H13 0°; O1-C2-C4-C5 -20°; C2-C4-C5-O6 115°; C4-C5-C7-O8 -5°; C5-C7-O8-H17 180°; hydrogen bond O8-H···O11 2.05 Å", "relative_energy_kcal_per_mol": 0.00}
{"conformer": "2", "shape": "O1-C2-O3-H13 0°; O1-C2-C4-C5 16°; C2-C4-C5-O6 -123°; C4-C5-C7-O8 25°; C5-C7-O8-H17 -172°; hydrogen bond O8-H···O11 2.11 Å", "relative_energy_kcal_per_mol": 0.52}
{"conformer": "3", "shape": "O1-C2-O3-H13 1°; O1-C2-C4-C5 35°; C2-C4-C5-O6 128°; C4-C5-C7-O8 -170°; C5-C7-O8-H17 -9°; hydrogen bond O8-H···O6 1.98 Å", "relative_energy_kcal_per_mol": 1.05}
{"conformer": "4", "shape": "O1-C2-O3-H13 0°; O1-C2-C4-C5 -4°; C2-C4-C5-O6 96°; C4-C5-C7-O8 41°; C5-C7-O8-H17 69°; hydrogen bond O8-H···O11 2.05 Å", "relative_energy_kcal_per_mol": 2.22}
{"conformer": "5", "shape": "O1-C2-O3-H13 1°; O1-C2-C4-C5 16°; C2-C4-C5-O6 128°; C4-C5-C7-O8 -163°; C5-C7-O8-H17 -19°; hydrogen bond O8-H···O6 2.00 Å; hydrogen bond O12-H···O8 1.90 Å", "relative_energy_kcal_per_mol": 2.40}

### O=C(O)CC(=O)[C@@H](O)Cc1ccccc1

{"conformer": "1", "shape": "O1-C2-O3-H16 -1°; O1-C2-C4-C5 -35°; C2-C4-C5-O6 -101°; C4-C5-C7-O8 -17°; C5-C7-O8-H20 -55°; hydrogen bond O8-H···O1 1.95 Å", "relative_energy_kcal_per_mol": 0.00}
{"conformer": "2", "shape": "O1-C2-O3-H16 173°; O1-C2-C4-C5 -147°; C2-C4-C5-O6 -42°; C4-C5-C7-O8 172°; C5-C7-O8-H20 8°; hydrogen bond O3-H···O6 1.82 Å; hydrogen bond O8-H···O6 2.02 Å", "relative_energy_kcal_per_mol": 1.03}
{"conformer": "3", "shape": "O1-C2-O3-H16 1°; O1-C2-C4-C5 -19°; C2-C4-C5-O6 129°; C4-C5-C7-O8 -179°; C5-C7-O8-H20 -2°; hydrogen bond O8-H···O6 1.97 Å", "relative_energy_kcal_per_mol": 1.58}
{"conformer": "4", "shape": "O1-C2-O3-H16 0°; O1-C2-C4-C5 19°; C2-C4-C5-O6 132°; C4-C5-C7-O8 -171°; C5-C7-O8-H20 -9°; hydrogen bond O8-H···O6 1.98 Å", "relative_energy_kcal_per_mol": 1.93}
{"conformer": "5", "shape": "O1-C2-O3-H16 -1°; O1-C2-C4-C5 28°; C2-C4-C5-O6 -125°; C4-C5-C7-O8 12°; C5-C7-O8-H20 86°", "relative_energy_kcal_per_mol": 2.21}

### O=C(O)CC(=O)[C@@H](O)Cl

{"conformer": "1", "shape": "O1-C2-O3-H10 0°; O1-C2-C4-C5 9°; C2-C4-C5-O6 115°; C4-C5-C7-O8 169°; C5-C7-O8-H14 22°; hydrogen bond O8-H···O6 2.06 Å", "relative_energy_kcal_per_mol": 0.00}
{"conformer": "2", "shape": "O1-C2-O3-H10 1°; O1-C2-C4-C5 -142°; C2-C4-C5-O6 90°; C4-C5-C7-O8 166°; C5-C7-O8-H14 23°; hydrogen bond O8-H···O6 2.07 Å", "relative_energy_kcal_per_mol": 1.01}
{"conformer": "3", "shape": "O1-C2-O3-H10 -174°; O1-C2-C4-C5 149°; C2-C4-C5-O6 35°; C4-C5-C7-O8 170°; C5-C7-O8-H14 26°; hydrogen bond O3-H···O6 1.84 Å; hydrogen bond O8-H···O6 2.11 Å", "relative_energy_kcal_per_mol": 2.45}

14
O=C(O)CC(=O)[C@@H](O)Cl conformer 1, 0.00 kcal/mol
O -0.731 0.010 1.857
C -0.684 -0.977 1.171
O -1.250 -2.143 1.512
C -0.001 -1.075 -0.168
C 0.825 0.152 -0.459
O 2.028 0.115 -0.552
C 0.121 1.487 -0.691
O 1.004 2.517 -0.702
Cl -0.701 1.258 -2.312
H -1.670 -2.008 2.371
H 0.642 -1.952 -0.187
H -0.770 -1.198 -0.932
H -0.683 1.676 0.009
H 1.869 2.138 -0.917

14
O=C(O)CC(=O)[C@@H](O)Cl conformer 2, 1.01 kcal/mol
O 1.013 1.778 -2.251
C 0.525 0.951 -1.536
O 0.376 -0.344 -1.890
C -0.026 1.208 -0.153
C 0.291 0.070 0.787
O 1.299 0.034 1.451
C -0.707 -1.076 0.919
O -0.163 -2.142 1.557
Cl -2.084 -0.323 1.859
H 0.741 -0.435 -2.779
H -1.106 1.328 -0.243
H 0.412 2.127 0.221
H -1.145 -1.376 -0.026
H 0.576 -1.801 2.083

14
O=C(O)CC(=O)[C@@H](O)Cl conformer 3, 2.45 kcal/mol
O 0.012 -1.985 2.478
C 0.257 -0.952 1.925
O 0.486 0.179 2.597
C 0.384 -0.886 0.406
C -0.020 0.408 -0.240
O 0.157 1.495 0.272
C -0.640 0.364 -1.630
O -1.160 1.561 -1.999
Cl 0.746 -0.166 -2.687
H 0.564 0.918 1.971
H -0.157 -1.727 -0.019
H 1.441 -1.037 0.167
H -1.386 -0.417 -1.733
H -0.685 2.246 -1.508

### O=C(O)CC(=O)[C@@H](O)Oc1ccccc1

{"conformer": "1", "shape": "O1-C2-O3-H16 0°; O1-C2-C4-C5 -27°; C2-C4-C5-O6 145°; C4-C5-C7-O8 -169°; C5-C7-O8-H20 9°; hydrogen bond O8-H···O6 2.04 Å", "relative_energy_kcal_per_mol": 0.00}
{"conformer": "2", "shape": "O1-C2-O3-H16 -1°; O1-C2-C4-C5 -22°; C2-C4-C5-O6 141°; C4-C5-C7-O8 -169°; C5-C7-O8-H20 10°; hydrogen bond O8-H···O6 2.04 Å", "relative_energy_kcal_per_mol": 0.03}
{"conformer": "3", "shape": "O1-C2-O3-H16 -6°; O1-C2-C4-C5 105°; C2-C4-C5-O6 -152°; C4-C5-C7-O8 171°; C5-C7-O8-H20 23°; hydrogen bond O8-H···O6 2.09 Å", "relative_energy_kcal_per_mol": 0.11}
{"conformer": "4", "shape": "O1-C2-O3-H16 0°; O1-C2-C4-C5 -148°; C2-C4-C5-O6 92°; C4-C5-C7-O8 173°; C5-C7-O8-H20 20°; hydrogen bond O8-H···O6 2.07 Å", "relative_energy_kcal_per_mol": 1.18}
{"conformer": "5", "shape": "O1-C2-O3-H16 -2°; O1-C2-C4-C5 75°; C2-C4-C5-O6 148°; C4-C5-C7-O8 -47°; C5-C7-O8-H20 68°; hydrogen bond O8-H···O1 1.90 Å", "relative_energy_kcal_per_mol": 1.23}